Calculated interaction energies (isolated molecules, molecules kept rigid in the shapes that they have in contact, zero with the same shapes far apart, machine-learned potential, ±0.004 eV)

benzene, c1ccccc1 and carbon disulfide, S=C=S, C···S

| distance (Å) | interaction energy (eV) |
| --- | --- |
| 3.38 | -0.052 |
| 3.58 | -0.107 |
| 3.78 | -0.121 |
| 3.98 | -0.115 |
| 4.18 | -0.101 |
| 4.48 | -0.078 |
| 4.78 | -0.057 |
| 5.28 | -0.033 |
| 5.78 | -0.018 |
| 6.78 | -0.007 |
| 7.78 | -0.003 |
| 9.78 | -0.001 |

O=C(O)NCl and hydrogen cyanide, C#N, H···N

| distance (Å) | interaction energy (eV) |
| --- | --- |
| 1.63 | -0.119 |
| 1.83 | -0.265 |
| 2.03 | -0.297 |
| 2.23 | -0.281 |
| 2.43 | -0.247 |
| 2.73 | -0.193 |
| 3.03 | -0.147 |
| 3.53 | -0.094 |
| 4.03 | -0.062 |
| 5.03 | -0.030 |
| 6.03 | -0.017 |
| 8.03 | -0.007 |

cyanide, [C-]#N and ethane, CC, N···C

| distance (Å) | interaction energy (eV) |
| --- | --- |
| 3.03 | -0.103 |
| 3.23 | -0.165 |
| 3.43 | -0.179 |
| 3.63 | -0.171 |
| 3.83 | -0.154 |
| 4.13 | -0.125 |
| 4.43 | -0.098 |
| 4.93 | -0.065 |
| 5.43 | -0.043 |
| 6.43 | -0.020 |
| 7.43 | -0.012 |
| 9.43 | -0.005 |

OC(O)CS and trimethylamine, CN(C)C, H···N

| distance (Å) | interaction energy (eV) |
| --- | --- |
| 1.41 | -0.146 |
| 1.61 | -0.436 |
| 1.81 | -0.499 |
| 2.01 | -0.467 |
| 2.21 | -0.401 |
| 2.51 | -0.298 |
| 2.81 | -0.213 |
| 3.31 | -0.121 |
| 3.81 | -0.071 |
| 4.81 | -0.028 |
| 5.81 | -0.012 |
| 7.81 | -0.004 |

hydrogen sulfide, S and dimethyl ether, COC, S···O

| distance (Å) | interaction energy (eV) |
| --- | --- |
| 3.03 | -0.054 |
| 3.23 | -0.134 |
| 3.43 | -0.152 |
| 3.63 | -0.142 |
| 3.83 | -0.123 |
| 4.13 | -0.093 |
| 4.43 | -0.069 |
| 4.93 | -0.042 |
| 5.43 | -0.026 |
| 6.43 | -0.012 |
| 7.43 | -0.006 |
| 9.43 | -0.002 |

CC=C=CCF and trimethylamine, CN(C)C, C···N

| distance (Å) | interaction energy (eV) |
| --- | --- |
| 2.97 | -0.074 |
| 3.17 | -0.164 |
| 3.37 | -0.185 |
| 3.57 | -0.174 |
| 3.77 | -0.151 |
| 4.07 | -0.114 |
| 4.37 | -0.083 |
| 4.87 | -0.049 |
| 5.37 | -0.030 |
| 6.37 | -0.012 |
| 7.37 | -0.007 |
| 9.37 | -0.002 |